## Electron affinities of radicals, calculated (isolated molecules, 298.15 K, machine-learned potential, ±2 kJ/mol)

radical,anion,electron affinity (kJ/mol)
[NH]C1CCN(O)C(=O)C1,[NH-]C1CCN(O)C(=O)C1,145
NC1CCN([O])C(=O)C1,NC1CCN([O-])C(=O)C1,152
NC1[CH]C(=O)N(O)CC1,NC1[CH-]C(=O)N(O)CC1,195